Reaction thermochemistry, computed (isolated molecules, 298.15 K, from a machine-learned potential, ±0.9 kcal/mol):

reaction: type, ΔH (kcal/mol)
- CC(=O)Oc1cc(N)ccc1C(C)C + O[N+](=O)[O-] (nitric acid) -> CC(=O)Oc1cc(N)c([N+](=O)[O-])cc1C(C)C + O (water): nitration of the aromatic ring with nitric acid, -32.5
- CC(=O)Oc1cc(N)ccc1C(C)C + C (methane) -> CC(=O)Oc1cc(N)ccc1C + CCC (propane): exchange of groups with methane, 3.5
- CC(=O)Oc1cc(S(C)(=O)=O)ccc1C1CC1 + O[N+](=O)[O-] (nitric acid) -> CC(=O)Oc1cc(S(C)(=O)=O)cc([N+](=O)[O-])c1C1CC1 + O (water): nitration of the aromatic ring with nitric acid, -24.7
- CC(=O)Oc1cc(S(C)(=O)=O)ccc1C1CC1 + C (methane) -> CC (ethane) + CS(=O)(=O)c1ccc(C2CC2)c(OC=O)c1: exchange of groups with methane, 10.7